## Proton affinities (computed, gas phase, 298.15 K, machine-learned potential, ±1.9 kJ/mol)

### CC(=O)CC(=O)C(C)=O

ion formed              atom  proton affinity (kJ/mol)
CC(=O)C(=O)CC(C)=[OH+]  O     846

### c1[nH]nc2c1CC2

ion formed          atom  proton affinity (kJ/mol)
c1[nH][nH+]c2c1CC2  N     918

### OCSSCC1CO1

ion formed      atom  proton affinity (kJ/mol)
OCSSCC1C[OH+]1  O     859
OC[SH+]SCC1CO1  S     810
OCS[SH+]CC1CO1  S     805

### CC#CCC(=O)C=O

ion formed         atom  proton affinity (kJ/mol)
CC#CCC(=[OH+])C=O  O     787
CC#CCC(=O)C=[OH+]  O     765

### CO[SiH2]OCF

ion formed       atom  proton affinity (kJ/mol)
C[OH+][SiH2]OCF  O     797
CO[SiH2][OH+]CF  O     761

### COCCSC(C)=O

ion formed       atom  proton affinity (kJ/mol)
COCCSC(C)=[OH+]  O     896
COCC[SH+]C(C)=O  S     814

### CP(C)CO

ion formed    atom  proton affinity (kJ/mol)
C[PH+](C)CO   P     945
CP(C)C[OH2+]  O     786

### CSC(O)C(=O)OCO

ion formed           atom  proton affinity (kJ/mol)
CSC(O)C(=[OH+])OCO   O     832
C[SH+]C(O)C(=O)OCO   S     818
CSC([OH2+])C(=O)OCO  O     798
CSC(O)C(=O)[OH+]CO   O     758

### N#Cc1nc(CO)co1

ion formed           atom  proton affinity (kJ/mol)
N#Cc1[nH+]c(CO)co1   N     843
N#Cc1nc(C[OH2+])co1  O     770
[NH+]#Cc1nc(CO)co1   N     768

### OOC[SiH3]

ion formed     atom  proton affinity (kJ/mol)
O[OH+]C[SiH3]  O     739

### C=CNC(C)=O

ion formed      atom  proton affinity (kJ/mol)
C=CNC(C)=[OH+]  O     878